Reaction energies (computed, gas phase, 298.15 K, from a machine-learned potential, ±0.7 kcal/mol):

| reaction | type | ΔH (kcal/mol) | Gibbs energy of reaction (kcal/mol) |
| --- | --- | --- | --- |
| C#Cc1cocc1OC(C)=O + C → C#C + CC(=O)Oc1cocc1C | exchange of groups with methane | 6.8 | 6.5 |